Enthalpies of homolysis (computed, gas phase, 298.15 K, some bonds left out, ±2 kJ/mol)

**CN(C)C=C=CC(F)F**

bond: radicals formed, enthalpy of homolysis (kJ/mol)
C-F: CN(C)C=C=C[CH]F + [F] (fluorine atom), 452.7
C-H: CN(C)C=C=C[C](F)F + [H] (hydrogen atom), 392.5
C-H: [CH2]N(C)C=C=CC(F)F + [H] (hydrogen atom), 384.7
C-H: CN(C)[C]=C=CC(F)F + [H] (hydrogen atom), 376.5
C-H: CN(C)C=C=[C]C(F)F + [H] (hydrogen atom), 368.5
C-C: [CH]=C=CN(C)C + F[CH]F, 331.6
C-N: C[N]C + [CH]=C=CC(F)F, 307.8
C-N: [CH3] (methyl radical) + C[N]C=C=CC(F)F, 298.6

**CN(C)C=C=CC1CC1**

C-H: CN(C)C=C=CC1[CH]C1 + [H] (hydrogen atom), 453.7
C-H: CN(C)C=C=C[C]1CC1 + [H] (hydrogen atom), 407.9
C-H: [CH2]N(C)C=C=CC1CC1 + [H] (hydrogen atom), 382.1
C-H: CN(C)[C]=C=CC1CC1 + [H] (hydrogen atom), 375.0
C-C: [CH]=C=CN(C)C + [CH]1CC1, 352.9
C-H: CN(C)C=C=[C]C1CC1 + [H] (hydrogen atom), 349.7
C-N: C[N]C + [CH]=C=CC1CC1, 291.4
C-N: [CH3] (methyl radical) + C[N]C=C=CC1CC1, 291.2

**CN(C)C=C=CCO**

O-H: CN(C)C=C=CC[O] + [H] (hydrogen atom), 440.4
C-H: [CH2]N(C)C=C=CCO + [H] (hydrogen atom), 383.2
C-H: CN(C)[C]=C=CCO + [H] (hydrogen atom), 377.3
C-H: CN(C)C=C=[C]CO + [H] (hydrogen atom), 353.2
C-O: [CH2]C=C=CN(C)C + [OH] (hydroxyl radical), 338.1
C-H: CN(C)C=C=C[CH]O + [H] (hydrogen atom), 329.9
C-N: C[N]C + [CH]=C=CCO, 300.6
C-C: [CH]=C=CN(C)C + [CH2]O, 298.6
C-N: [CH3] (methyl radical) + C[N]C=C=CCO, 292.7

**CN(C)C=C=Cc1ccc([N+](=O)[O-])cc1**

C-H: CN(C)C=C=Cc1c[c]c([N+](=O)[O-])cc1 + [H] (hydrogen atom), 482.6
C-H: CN(C)C=C=Cc1[c]cc([N+](=O)[O-])cc1 + [H] (hydrogen atom), 475.4
C-C: [CH]=C=CN(C)C + O=[N+]([O-])c1cc[c]cc1, 387.7
C-H: [CH2]N(C)C=C=Cc1ccc([N+](=O)[O-])cc1 + [H] (hydrogen atom), 384.2
C-H: CN(C)[C]=C=Cc1ccc([N+](=O)[O-])cc1 + [H] (hydrogen atom), 349.2
C-H: CN(C)C=C=[C]c1ccc([N+](=O)[O-])cc1 + [H] (hydrogen atom), 339.4
C-N: CN(C)C=C=Cc1cc[c]cc1 + O=[N+][O-], 311.9
C-N: [CH3] (methyl radical) + C[N]C=C=Cc1ccc([N+](=O)[O-])cc1, 299.0
C-N: C[N]C + [CH]=C=Cc1ccc([N+](=O)[O-])cc1, 278.7

**COC(=O)C=C=CB(O)O**

B-O: COC(=O)C=C=C[B]O + [OH] (hydroxyl radical), 626.6
O-H: COC(=O)C=C=CB([O])O + [H] (hydrogen atom), 492.3
C-O: C[O] (methoxy radical) + O=[C]C=C=CB(O)O, 417.3
C-H: [CH2]OC(=O)C=C=CB(O)O + [H] (hydrogen atom), 415.3
C-B: [CH]=C=CC(=O)OC + O[B]O, 408.7
C-H: COC(=O)[C]=C=CB(O)O + [H] (hydrogen atom), 388.1
C-O: [CH3] (methyl radical) + [O]C(=O)C=C=CB(O)O, 368.1
C-H: COC(=O)C=C=[C]B(O)O + [H] (hydrogen atom), 356.7
C-C: CO[C]=O + [CH]=C=CB(O)O, 347.1

**COC(=O)C=C=CBr**

C-O: C[O] (methoxy radical) + O=[C]C=C=CBr, 419.8
C-H: [CH2]OC(=O)C=C=CBr + [H] (hydrogen atom), 415.6
C-H: COC(=O)C=C=[C]Br + [H] (hydrogen atom), 386.0
C-H: COC(=O)[C]=C=CBr + [H] (hydrogen atom), 381.3
C-C: CO[C]=O + [CH]=C=CBr, 340.5
C-Br: [CH]=C=CC(=O)OC + [Br] (bromine atom), 231.7